Geometry, calculated (isolated molecules, Å, at the energy minimum)

CC(=O)[C@](C)(O[C@@]1(S)C[C@H](CCO)C1)C(=O)N1CCCC1, C15H25NO4S:

46
C15H25NO4S
C 2.2328 -0.1210 -3.2656
C 1.1072 0.8014 -2.8864
O 0.4016 1.3476 -3.7030
C 0.9077 1.0847 -1.3875
C 1.7969 2.2808 -1.0720
O 1.2557 -0.1293 -0.7203
C 1.6099 -0.1339 0.6483
S 3.4186 0.1189 0.7540
C 0.6964 0.6742 1.6025
C -0.1115 -0.6210 1.8637
C -0.6009 -0.9407 3.2724
C 0.2710 -0.4277 4.4058
O 1.6211 -0.8776 4.3423
C 1.0676 -1.4320 1.2716
C -0.5688 1.4487 -1.1284
O -0.8915 2.5809 -0.7980
N -1.4813 0.4612 -1.2457
C -1.3080 -0.8896 -1.7797
C -2.6989 -1.2223 -2.3071
C -3.6104 -0.5232 -1.3014
C -2.8940 0.7987 -1.0509
H 1.9612 -1.1441 -3.0075
H 3.1344 0.1102 -2.7007
H 2.4119 -0.0390 -4.3330
H 1.4460 3.1256 -1.6588
H 2.8327 2.0598 -1.3214
H 1.7405 2.5501 -0.0218
H 3.4884 -0.0915 2.0746
H 1.2781 0.9740 2.4713
H 0.1724 1.5386 1.2047
H -0.9565 -0.6609 1.1757
H -1.5956 -0.5113 3.4221
H -0.7190 -2.0252 3.3660
H -0.1766 -0.6978 5.3652
H 0.3272 0.6588 4.3728
H 1.6353 -1.8099 4.5660
H 0.8407 -2.2154 0.5508
H 1.7353 -1.8065 2.0413
H -1.0111 -1.5815 -0.9886
H -0.5497 -0.9210 -2.5565
H -2.8687 -2.2944 -2.3774
H -2.8288 -0.7840 -3.2971
H -3.6578 -1.1053 -0.3795
H -4.6252 -0.3792 -1.6638
H -3.1849 1.5694 -1.7667
H -3.0517 1.2019 -0.0522

Rotational constants (GHz): 0.377, 0.239, 0.177

CC(=O)[C@](C)(O[C@@]1(S)C[C@@H](CCO)C1)C(=O)N1CCCC1, C15H25NO4S:

46
C15H25NO4S
C -0.1399 -2.7007 3.2049
C 0.3957 -1.9619 2.0121
O 1.4764 -2.2103 1.5270
C -0.4566 -0.7822 1.4802
C -1.9555 -1.0143 1.6107
O -0.0540 -0.4215 0.1729
C -0.5781 -1.0873 -0.9470
S -0.5518 -2.9048 -0.8711
C -1.9639 -0.6527 -1.4932
C -1.3407 -0.5895 -2.9049
C -1.7283 0.5691 -3.7981
C -0.9135 0.5949 -5.0780
O -1.1965 1.7237 -5.8894
C 0.0548 -0.5437 -2.2370
C -0.0732 0.3948 2.4185
O -0.7513 0.6012 3.4195
N 1.0121 1.1379 2.1406
C 2.0558 0.9590 1.1194
C 3.2401 1.6989 1.7279
C 2.5740 2.8650 2.4522
C 1.3458 2.2175 3.0785
H -0.9989 -3.2993 2.9003
H -0.4814 -1.9959 3.9628
H 0.6357 -3.3481 3.6016
H -2.2599 -1.9057 1.0681
H -2.2217 -1.1153 2.6569
H -2.4862 -0.1488 1.2197
H 0.7744 -3.0222 -0.7323
H -2.8138 -1.3111 -1.3242
H -2.1906 0.3478 -1.1244
H -1.4795 -1.5403 -3.4206
H -2.7928 0.5040 -4.0459
H -1.5790 1.5118 -3.2660
H -1.0662 -0.3340 -5.6373
H 0.1481 0.6634 -4.8432
H -2.1202 1.6845 -6.1433
H 0.8728 -1.1123 -2.6710
H 0.3637 0.4893 -2.0654
H 2.2444 -0.0927 0.9373
H 1.7462 1.4245 0.1828
H 3.7495 1.0543 2.4458
H 3.9601 2.0089 0.9738
H 2.2704 3.6241 1.7301
H 3.2122 3.3380 3.1947
H 0.4995 2.8908 3.1941
H 1.5620 1.7912 4.0599

Rotational constants (GHz): 0.380, 0.177, 0.143

CC(=O)[C@](C)(O[C@H]1CCC[C@](Br)(C(=O)O)C1)S(C)(=O)=O, C12H19BrO6S:

39
C12H19BrO6S
C -1.0248 2.7934 -2.3035
C -0.1924 3.0039 -1.0790
O 0.3052 4.0678 -0.7839
C 0.0129 1.8040 -0.1333
C 1.4370 1.7552 0.3881
O -0.4195 0.6631 -0.8144
C -0.1559 -0.6302 -0.2420
C -1.4506 -1.4170 -0.2215
C -1.1899 -2.8299 0.2914
C -0.1414 -3.5462 -0.5596
C 1.1460 -2.7350 -0.5944
Br 2.4258 -3.6147 -1.8026
C 1.8732 -2.7068 0.7434
O 2.4254 -1.7378 1.1956
O 1.8316 -3.8880 1.3783
C 0.9009 -1.3217 -1.0978
S -1.1937 2.0660 1.2478
C -0.6175 3.4728 2.1466
O -1.1109 0.9217 2.1142
O -2.4496 2.4019 0.6393
H -1.9982 2.4044 -2.0086
H -0.5605 2.0461 -2.9445
H -1.1250 3.7393 -2.8255
H 1.5561 1.0152 1.1760
H 2.1011 1.4993 -0.4363
H 1.7226 2.7364 0.7574
H 0.2028 -0.5175 0.7780
H -2.1712 -0.8994 0.4093
H -1.8549 -1.4539 -1.2367
H -2.1121 -3.4099 0.2860
H -0.8550 -2.7860 1.3318
H -0.5009 -3.6377 -1.5861
H 0.0586 -4.5471 -0.1851
H 2.3416 -3.7786 2.1908
H 0.5402 -1.3759 -2.1261
H 1.8307 -0.7578 -1.0856
H -1.3954 3.6570 2.8850
H -0.5117 4.3158 1.4715
H 0.3195 3.2280 2.6363

Rotational constants (GHz): 0.506, 0.136, 0.128

CC(=O)[C@](C)(O[C@@H]1CCC[C@@](Br)(C(=O)O)C1)S(C)(=O)=O, C12H19BrO6S:

39
C12H19BrO6S
C 3.2183 1.4415 -0.4219
C 1.7213 1.5415 -0.4509
O 1.1088 1.8638 -1.4432
C 0.9328 1.2073 0.8416
C 1.6273 0.1875 1.7326
O -0.4036 0.9037 0.5626
C -0.6376 -0.2667 -0.2271
C -1.6721 0.0713 -1.2822
C -2.0186 -1.1648 -2.1063
C -2.4918 -2.3210 -1.2243
C -1.4556 -2.6277 -0.1558
Br -2.1615 -4.0165 1.0454
C -0.2260 -3.2864 -0.7662
O -0.2074 -3.8489 -1.8266
O 0.8656 -3.1738 0.0189
C -1.1303 -1.3950 0.6758
S 0.8131 2.7577 1.8112
C -0.3111 3.7407 0.8763
O 0.2175 2.4447 3.0739
O 2.1138 3.3674 1.7678
H 3.6114 1.7997 -1.3679
H 3.5158 0.4032 -0.2708
H 3.6150 2.0282 0.4045
H 1.0119 0.0100 2.6107
H 1.7684 -0.7480 1.1917
H 2.5992 0.5553 2.0559
H 0.2925 -0.5655 -0.7223
H -2.5631 0.4479 -0.7724
H -1.2833 0.8698 -1.9115
H -1.1467 -1.4817 -2.6827
H -2.7989 -0.9251 -2.8280
H -3.4182 -2.0465 -0.7171
H -2.6794 -3.2127 -1.8182
H 1.5628 -3.6742 -0.4244
H -0.3982 -1.6347 1.4415
H -2.0422 -1.0620 1.1733
H 0.0500 3.8201 -0.1449
H -0.3092 4.7112 1.3678
H -1.2907 3.2784 0.9133

Rotational constants (GHz): 0.488, 0.135, 0.129